## Bond lengths and angles (calculated, gas phase, atoms numbered as in the SMILES, hydrogens last)

### C=C(/C=C/[N+](=O)[O-])SC

bond: length (Å)
- C1=C2: 1.342
- C2-C3: 1.459
- C3=C4: 1.333
- C4-N5: 1.452
- N5=O6: 1.225
- N5-O7: 1.223
- C2-S8: 1.771
- S8-C9: 1.808

angle: value (degrees)
- C1-C2-C3: 120.0
- C1-C2-S8: 119.8
- C3-C2-S8: 120.1
- C2-C3-C4: 124.2
- C3-C4-N5: 120.3
- C4-N5-O6: 115.7
- C4-N5-O7: 119.3
- O6-N5-O7: 125.1
- C2-S8-C9: 100.2

### CC(=O)/N=C/C=C/OC(C)=O

bond: length (Å)
- C1-C2: 1.499
- C2=O3: 1.209
- C2-N4: 1.421
- N4=C5: 1.281
- C5-C6: 1.444
- C6=C7: 1.336
- C7-O8: 1.365
- O8-C9: 1.375
- C9-C10: 1.494
- C9=O11: 1.196

angle: value (degrees)
- C1-C2-O3: 123.9
- C1-C2-N4: 113.1
- O3-C2-N4: 122.9
- C2-N4-C5: 115.0
- N4-C5-C6: 121.5
- C5-C6-C7: 119.5
- C6-C7-O8: 120.0
- C7-O8-C9: 116.9
- O8-C9-C10: 109.9
- O8-C9-O11: 123.2
- C10-C9-O11: 126.9

### CC(=O)/N=C/C=C\OC(C)=O

bond: length (Å)
- C1-C2: 1.500
- C2=O3: 1.209
- C2-N4: 1.420
- N4=C5: 1.281
- C5-C6: 1.448
- C6=C7: 1.338
- C7-O8: 1.369
- O8-C9: 1.374
- C9-C10: 1.494
- C9=O11: 1.196

angle: value (degrees)
- C1-C2-O3: 124.0
- C1-C2-N4: 113.2
- O3-C2-N4: 122.7
- C2-N4-C5: 115.2
- N4-C5-C6: 120.8
- C5-C6-C7: 123.5
- C6-C7-O8: 120.3
- C7-O8-C9: 116.9
- O8-C9-C10: 109.9
- O8-C9-O11: 123.2
- C10-C9-O11: 126.9

### CC(=O)/N=C\C=C/OC(C)=O

bond: length (Å)
- C1-C2: 1.503
- C2=O3: 1.210
- C2-N4: 1.406
- N4=C5: 1.278
- C5-C6: 1.456
- C6=C7: 1.337
- C7-O8: 1.370
- O8-C9: 1.374
- C9-C10: 1.494
- C9=O11: 1.196

angle: value (degrees)
- C1-C2-O3: 123.9
- C1-C2-N4: 113.5
- O3-C2-N4: 122.4
- C2-N4-C5: 120.7
- N4-C5-C6: 126.1
- C5-C6-C7: 123.1
- C6-C7-O8: 120.5
- C7-O8-C9: 116.9
- O8-C9-C10: 109.9
- O8-C9-O11: 123.2
- C10-C9-O11: 126.9

### COC(=O)C/N=C/CSC

bond: length (Å)
- C1-O2: 1.433
- O2-C3: 1.340
- C3=O4: 1.202
- C3-C5: 1.513
- C5-N6: 1.445
- N6=C7: 1.269
- C7-C8: 1.489
- C8-S9: 1.811
- S9-C10: 1.802

angle: value (degrees)
- C1-O2-C3: 114.3
- O2-C3-O4: 124.0
- O2-C3-C5: 110.7
- O4-C3-C5: 125.3
- C3-C5-N6: 110.4
- C5-N6-C7: 116.6
- N6-C7-C8: 121.2
- C7-C8-S9: 109.7
- C8-S9-C10: 99.2

### CO/C=C/C(=O)OCCCO

bond: length (Å)
- C1-O2: 1.421
- O2-C3: 1.334
- C3=C4: 1.343
- C4-C5: 1.464
- C5=O6: 1.215
- C5-O7: 1.342
- O7-C8: 1.443
- C8-C9: 1.514
- C9-C10: 1.522
- C10-O11: 1.412

angle: value (degrees)
- C1-O2-C3: 116.2
- O2-C3-C4: 127.5
- C3-C4-C5: 117.9
- C4-C5-O6: 125.3
- C4-C5-O7: 110.8
- O6-C5-O7: 123.9
- C5-O7-C8: 117.0
- O7-C8-C9: 111.5
- C8-C9-C10: 114.0
- C9-C10-O11: 112.5